Distorted molecules, calculated positions (Å) and forces (eV/Å, ±0.009). Atoms in the order of the SMILES, hydrogens last

**C[S@@](=O)/C=C/c1cccc([C@@H]2CO2)c1**

Energy above the relaxed shape: 0.618 eV

Positions:
C1 0.085 -0.603 -4.569
S2 1.191 0.556 -3.720
O3 0.597 1.930 -4.033
C4 0.689 0.179 -2.093
C5 0.135 1.060 -1.339
C6 -0.324 0.864 0.041
C7 -1.167 1.827 0.608
C8 -1.615 1.697 1.907
C9 -1.246 0.590 2.686
C10 -0.348 -0.318 2.142
C11 0.121 -1.515 2.993
C12 1.471 -1.799 3.092
O13 0.651 -2.613 2.289
C14 0.089 -0.180 0.857
H15 -0.938 -0.356 -4.296
H16 0.246 -0.474 -5.619
H17 0.385 -1.598 -4.251
H18 0.973 -0.860 -1.782
H19 -0.126 2.047 -1.808
H20 -1.492 2.692 0.022
H21 -2.354 2.440 2.345
H22 -1.621 0.492 3.718
H23 -0.580 -1.741 3.815
H24 2.282 -1.189 2.609
H25 1.874 -2.313 4.027
H26 0.805 -0.920 0.446

Forces:
C1 0.388 -0.019 0.809
S2 -1.222 2.090 -1.176
O3 0.957 -1.521 0.347
C4 1.717 -3.516 -0.983
C5 -1.971 2.843 1.214
C6 -0.009 0.754 0.274
C7 -0.171 0.443 -0.425
C8 -1.388 0.480 1.256
C9 -0.178 0.720 0.213
C10 -0.159 -1.472 1.634
C11 -3.742 2.298 -0.537
C12 4.923 -0.902 1.938
O13 -0.046 -0.461 -0.528
C14 1.202 -0.821 -1.443
H15 0.023 -0.041 0.070
H16 0.128 0.076 -0.530
H17 -0.215 -0.170 -0.085
H18 -0.340 1.036 -0.171
H19 0.412 -0.948 0.443
H20 0.179 -0.370 0.119
H21 1.151 -0.940 -0.692
H22 0.252 -0.041 -0.676
H23 0.482 -0.054 -0.389
H24 -1.168 -0.539 0.151
H25 -0.638 0.651 -1.234
H26 -0.568 0.425 0.405

**C#C/C=C/C=N\C**

Energy above the relaxed shape: 1.577 eV

Positions:
C1 1.598 -2.765 1.889
C2 1.401 -1.995 0.962
C3 1.234 -1.125 -0.098
C4 0.314 -0.201 -0.140
C5 0.009 0.789 -1.319
N6 -0.733 1.619 -1.422
C7 -1.734 1.867 -0.391
H8 1.753 -3.480 2.654
H9 1.915 -1.170 -0.928
H10 -0.433 -0.081 0.749
H11 0.839 0.608 -2.074
H12 -2.442 2.697 -0.620
H13 -1.270 2.168 0.595
H14 -2.395 1.011 -0.197

Forces:
C1 -0.226 0.692 -1.032
C2 0.614 -1.779 2.115
C3 1.005 0.139 -1.288
C4 -4.701 2.991 1.141
C5 13.010 -12.750 1.763
N6 -10.944 11.172 -0.923
C7 -0.772 1.026 1.325
H8 -0.002 -0.005 0.119
H9 0.338 -0.300 -0.325
H10 1.537 -0.450 -1.531
H11 -0.915 0.293 0.173
H12 0.856 -0.503 -0.357
H13 -0.243 -0.456 -1.038
H14 0.444 -0.069 -0.141

**N#C[C@@](N)(CC1CC1)B(O)O**

Energy above the relaxed shape: 0.362 eV

Positions:
N1 -2.191 -0.692 2.192
C2 -1.423 -0.968 1.418
C3 -0.353 -1.194 0.436
N4 -0.244 -2.622 0.182
C5 -0.619 -0.339 -0.825
C6 -0.727 1.152 -0.541
C7 -0.424 2.096 -1.652
C8 0.569 1.954 -0.510
B9 1.052 -0.747 1.133
O10 2.184 -1.055 0.446
O11 1.131 -0.124 2.294
H12 0.616 -2.793 -0.360
H13 -0.955 -2.941 -0.395
H14 -1.546 -0.670 -1.290
H15 0.221 -0.532 -1.517
H16 -1.499 1.420 0.127
H17 -0.957 2.996 -1.725
H18 -0.098 1.708 -2.640
H19 0.616 2.773 0.218
H20 1.443 1.469 -0.689
H21 2.961 -0.830 0.898
H22 0.301 -0.005 2.751

Forces:
N1 -2.809 0.969 2.861
C2 2.814 -0.882 -2.930
C3 0.481 0.314 0.170
N4 2.253 0.067 0.403
C5 0.218 0.339 0.117
C6 1.290 -0.845 -0.853
C7 1.305 -0.875 -0.738
C8 -3.070 1.766 0.854
B9 -0.486 -0.568 -1.250
O10 -1.691 -0.546 -1.083
O11 0.359 0.590 1.237
H12 -0.423 0.176 0.571
H13 -1.833 -0.607 -1.105
H14 -0.056 -0.211 -0.133
H15 -0.387 0.109 0.195
H16 -0.626 0.346 0.639
H17 -0.654 0.969 0.045
H18 -0.356 0.087 0.886
H19 0.037 -0.398 -0.421
H20 2.294 -1.362 -0.500
H21 1.582 0.491 0.946
H22 -0.239 0.071 0.088

**O=C(O)[C@@H](CBr)c1ccncc1**

Energy above the relaxed shape: 0.188 eV

Positions:
O1 -1.292 -0.032 -2.401
C2 -0.322 0.536 -1.973
O3 0.778 0.777 -2.702
C4 -0.167 1.019 -0.546
C5 -1.491 1.555 -0.027
Br6 -1.999 3.176 -0.969
C7 0.287 -0.130 0.331
C8 -0.393 -1.345 0.351
C9 0.051 -2.345 1.208
N10 1.099 -2.216 2.025
C11 1.743 -1.048 1.997
C12 1.381 0.015 1.177
H13 0.597 0.371 -3.669
H14 0.586 1.803 -0.524
H15 -2.293 0.842 -0.189
H16 -1.419 1.819 1.022
H17 -1.242 -1.517 -0.296
H18 -0.459 -3.298 1.238
H19 2.593 -0.956 2.661
H20 1.947 0.935 1.199

Forces:
O1 -0.047 -0.010 0.036
C2 0.018 -0.067 -0.229
O3 -0.456 -1.211 -2.995
C4 -0.013 0.002 -0.009
C5 -0.005 -0.004 0.002
Br6 0.003 0.001 -0.001
C7 -0.007 -0.019 -0.008
C8 0.001 0.000 0.003
C9 -0.018 0.013 -0.019
N10 0.039 0.022 0.024
C11 -0.009 -0.005 -0.004
C12 0.015 -0.014 0.023
H13 0.461 1.279 3.189
H14 0.016 0.013 0.009
H15 0.010 0.006 -0.002
H16 0.004 0.001 -0.005
H17 0.008 0.001 0.001
H18 -0.007 -0.009 -0.002
H19 -0.011 -0.003 -0.010
H20 -0.001 0.004 -0.004

**FC(F)(F)CSCOC(F)(F)F**

Energy above the relaxed shape: 0.276 eV

Positions:
F1 -0.010 2.235 -0.003
C2 -0.039 2.078 1.219
F3 -1.083 2.762 1.685
F4 1.067 2.644 1.717
C5 -0.094 0.622 1.607
S6 -1.538 -0.255 0.988
C7 -0.949 -0.699 -0.634
O8 0.116 -1.655 -0.500
C9 0.857 -1.821 -1.609
F10 0.122 -2.195 -2.660
F11 1.496 -0.701 -1.965
F12 1.756 -2.754 -1.369
H13 0.814 0.127 1.270
H14 -0.129 0.573 2.693
H15 -0.595 0.174 -1.174
H16 -1.790 -1.152 -1.155

Forces:
F1 0.126 0.676 -5.777
C2 -0.132 -0.888 4.171
F3 -0.416 0.222 0.580
F4 0.420 0.164 0.589
C5 -0.008 -0.099 0.479
S6 0.005 0.017 -0.005
C7 -0.016 -0.003 0.038
O8 0.015 0.012 -0.023
C9 -0.006 -0.018 0.000
F10 0.006 0.011 0.011
F11 -0.001 -0.008 0.006
F12 -0.006 0.009 -0.008
H13 0.001 0.004 -0.011
H14 0.002 -0.084 -0.009
H15 0.006 -0.014 -0.027
H16 0.005 0.000 -0.014

**C=CCCC(=N)OCC(=O)O**

Energy above the relaxed shape: 0.924 eV

Positions:
C1 3.620 -1.320 -1.152
C2 2.329 -1.561 -0.963
C3 1.327 -0.677 -0.339
C4 0.203 -0.278 -1.306
C5 -0.897 0.492 -0.672
N6 -1.108 1.688 -0.719
O7 -1.662 -0.380 0.067
C8 -2.651 0.335 0.902
C9 -1.896 1.039 2.012
O10 -0.724 0.797 2.351
O11 -2.705 1.838 2.805
H12 4.000 -0.391 -0.691
H13 4.267 -1.921 -1.636
H14 1.930 -2.458 -1.406
H15 1.751 0.178 0.144
H16 0.897 -1.242 0.457
H17 0.669 0.309 -2.126
H18 -0.248 -1.171 -1.864
H19 -0.413 2.140 -1.377
H20 -3.259 -0.405 1.320
H21 -3.118 1.125 0.314
H22 -2.239 2.136 3.515

Forces:
C1 -1.633 3.167 2.380
C2 0.190 -0.332 -1.102
C3 -0.619 -0.502 0.023
C4 0.456 -0.914 -2.027
C5 0.795 -4.271 0.393
N6 0.190 4.478 -1.219
O7 -1.203 1.459 0.799
C8 2.726 1.095 -1.307
C9 2.521 -0.455 3.012
O10 -3.012 0.810 -1.252
O11 -1.872 -2.100 -4.629
H12 0.098 -0.528 -0.466
H13 1.875 -2.002 -1.456
H14 -0.241 -0.360 -0.036
H15 0.413 0.725 0.000
H16 -0.630 -0.401 0.747
H17 -0.369 -0.028 0.492
H18 0.656 0.893 1.079
H19 -1.142 -0.580 1.186
H20 -1.124 -0.879 0.397
H21 -0.466 -0.439 0.001
H22 2.392 1.163 2.984

**C[C@@H](O)[C@@H](O)[S@@](C)=O**

Energy above the relaxed shape: 1.277 eV

Positions:
C1 -1.666 1.446 0.279
C2 -0.966 0.754 -0.766
O3 0.050 1.433 -1.503
C4 -0.330 -0.605 -0.311
O5 0.514 -1.137 -1.410
S6 0.661 -0.253 1.181
C7 1.543 -1.799 1.160
O8 1.700 0.879 0.779
H9 -0.948 1.834 1.006
H10 -2.465 0.877 0.772
H11 -2.286 2.338 -0.265
H12 -1.632 0.408 -1.679
H13 0.758 1.699 -0.788
H14 -1.100 -1.273 -0.036
H15 0.781 -0.384 -1.831
H16 0.942 -2.628 1.360
H17 2.326 -1.655 1.922
H18 2.132 -1.846 0.210

Forces:
C1 -2.614 3.591 -0.169
C2 0.458 -3.680 -4.527
O3 1.515 1.410 2.684
C4 1.865 1.240 -1.997
O5 -2.846 -2.643 3.824
S6 1.709 1.633 -0.776
C7 3.018 1.824 -0.570
O8 -2.112 -2.270 0.591
H9 -0.415 0.251 0.039
H10 0.515 -0.213 -0.099
H11 1.693 -1.712 1.553
H12 0.637 0.686 2.032
H13 -1.513 -0.688 -1.751
H14 -0.586 -1.079 0.210
H15 1.176 3.312 -1.903
H16 -1.039 -1.221 0.207
H17 -0.490 -0.272 0.089
H18 -0.972 -0.169 0.559

**NCC#CCCF**

Energy above the relaxed shape: 1.081 eV

Positions:
N1 -0.198 0.266 3.114
C2 -0.294 1.184 2.022
C3 0.010 0.613 0.694
C4 0.405 0.024 -0.344
C5 0.756 -0.527 -1.606
C6 -0.425 -0.674 -2.465
F7 -0.080 -1.455 -3.682
H8 -0.726 -0.527 3.024
H9 0.774 -0.044 3.235
H10 0.289 2.151 2.192
H11 -1.454 1.529 1.947
H12 1.507 0.086 -2.107
H13 1.199 -1.478 -1.426
H14 -1.140 -1.435 -1.980
H15 -0.908 0.149 -2.695

Forces:
N1 2.850 1.913 1.277
C2 -2.799 1.785 -1.001
C3 1.700 -1.795 -3.117
C4 -1.778 2.931 4.550
C5 1.245 0.309 -0.780
C6 0.167 -7.723 0.122
F7 -0.171 1.768 1.475
H8 -1.705 -2.086 -0.587
H9 -0.647 0.258 -0.059
H10 -0.652 -1.487 -0.084
H11 2.605 -0.583 0.289
H12 0.056 0.069 0.066
H13 0.386 -0.912 -0.130
H14 0.817 1.514 -0.472
H15 -2.075 4.039 -1.546